**Computed conformers of O=P(O)(O)O/C=C/CO (gas phase, atoms numbered as in the SMILES, hydrogens last, from a machine-learned potential, ±0.4 kJ/mol)**

conformer: shape, ΔE (kJ/mol)
- 1: O1-P2-O3-H10 -27°; O1-P2-O4-H11 -34°; O1-P2-O5-C6 -37°; P2-O5-C6-C7 -159°; C6-C7-C8-O9 118°, 0.00
- 2: O1-P2-O3-H10 35°; O1-P2-O4-H11 28°; O1-P2-O5-C6 36°; P2-O5-C6-C7 165°; C6-C7-C8-O9 -117°, 0.02
- 3: O1-P2-O3-H10 -21°; O1-P2-O4-H11 -20°; O1-P2-O5-C6 -58°; P2-O5-C6-C7 21°; C6-C7-C8-O9 115°, 3.03
- 4: O1-P2-O3-H10 -20°; O1-P2-O4-H11 -20°; O1-P2-O5-C6 -58°; P2-O5-C6-C7 24°; C6-C7-C8-O9 -120°, 3.32
- 5: O1-P2-O3-H10 -25°; O1-P2-O4-H11 -40°; O1-P2-O5-C6 178°; P2-O5-C6-C7 -177°; C6-C7-C8-O9 -118°, 5.44